**Effects of one substituent, calculated (isolated molecules, 298.15 K, machine-learned potential, ±0.5 kcal/mol)**

Bond dissociation enthalpy:

substituent	molecule	product	bond dissociation enthalpy (kcal/mol)
carbamoyl	CC(=O)Cc1cccc(C(N)=O)c1	CC(=O)Cc1cc[c]c(C(N)=O)c1 + [H]	111.2
H	CC(=O)Cc1ccccc1	CC(=O)Cc1cc[c]cc1 + [H]	112.9
acetamido	CC(=O)Cc1cccc(NC(C)=O)c1	CC(=O)Cc1cc[c]c(NC(C)=O)c1 + [H]	113.3
bromo	CC(=O)Cc1cccc(Br)c1	CC(=O)Cc1cc[c]c(Br)c1 + [H]	114.3
trifluoromethoxy	CC(=O)Cc1cccc(OC(F)(F)F)c1	CC(=O)Cc1cc[c]c(OC(F)(F)F)c1 + [H]	114.7

substituent	molecule	product	bond dissociation enthalpy (kcal/mol)
formyl	CCCNCC=O	CCCN[CH]C=O + [H]	72.8
benzyl	CCCNCCc1ccccc1	CCCN[CH]Cc1ccccc1 + [H]	90.9
amino	CCCNCN	CCCN[CH]N + [H]	91.2
isopropyl	CCCNCC(C)C	CCCN[CH]C(C)C + [H]	91.8
methoxy	CCCNCOC	CCCN[CH]OC + [H]	95.1

Deprotonation enthalpy:

substituent	molecule	product	deprotonation enthalpy (kcal/mol)
cyano	C#CCNC(=O)C(N)C#N	C#CCNC(=O)C([NH-])C#N	360.5
methoxy	C#CCNC(=O)C(N)OC	C#CCNC(=O)C([NH-])OC	369.9
carbamoyl	C#CCNC(=O)C(N)C(N)=O	C#CCNC(=O)C([NH-])C(N)=O	370.5
methoxycarbonyl	C#CCNC(=O)C(N)C(=O)OC	C#CCNC(=O)C([NH-])C(=O)OC	370.7
vinyl	C#CCNC(=O)C(N)C=C	C#CCNC(=O)C([NH-])C=C	373.9